Enthalpies of homolysis of N#CCCC=C=O (computed, gas phase, 298.15 K, ±0.019 eV)

bond: radicals formed, enthalpy of homolysis (eV)
C-C: [C]#N + [CH2]CC=C=O, 5.249
C-H: N#CCC[C]=C=O + hydrogen atom ([H]), 4.446
C-H: N#C[CH]CC=C=O + hydrogen atom ([H]), 4.070
C-C: [CH2]CC#N + [CH]=C=O, 4.028
C-H: N#CC[CH]C=C=O + hydrogen atom ([H]), 3.910
C-C: [CH2]C#N + [CH2]C=C=O, 3.106